Calculated conformers (gas phase, atoms numbered as in the SMILES, hydrogens last, from a machine-learned potential, ±0.004 eV)

O=[N+]([O-])[C@@H]1N[C@H](Cl)[C@@H]2NCC[C@@]2(O)S1:

conformer  shape                                                                                                                                                                   relative energy (eV)
1          O1-N2-C4-N5 110°; C11-C12-O13-H24 167°; N2 on C4 axial; Cl7 on C6 axial; N9 on C8 equatorial; C11 on C12 equatorial; O13 on C12 axial; hydrogen bond O13-H···O1 1.94 Å  0.000
2          O1-N2-C4-N5 -19°; C11-C12-O13-H24 -177°; hydrogen bond O13-H···N5 2.23 Å                                                                                                0.317

O=C(Nc1[nH]nc2ccccc12)[C@@H]1NCCc2ccccc21:

conformer  shape                                                                                                                 relative energy (eV)
1          O1-C2-N3-C4 -1°; C2-N3-C4-N5 1°; O1-C2-C13-N14 -153°; hydrogen bond N5-H···O1 2.08 Å                                  0.000
2          O1-C2-N3-C4 -1°; C2-N3-C4-N5 -2°; O1-C2-C13-N14 -154°; hydrogen bond N5-H···O1 2.08 Å                                 0.000
3          O1-C2-N3-C4 -2°; C2-N3-C4-N5 0°; O1-C2-C13-N14 162°; hydrogen bond N3-H···N14 2.08 Å; hydrogen bond N5-H···O1 2.08 Å  0.019
4          O1-C2-N3-C4 -1°; C2-N3-C4-N5 -1°; O1-C2-C13-N14 -47°; hydrogen bond N5-H···O1 2.07 Å                                  0.049

C1CCC(N[C@]23CCCC[C@@H]2CCCC3)C1:

conformer  shape                                                                                                                                                         relative energy (eV)
1          C3-C4-N5-C6 -171°; C4-N5-C6-C7 -84°; N5 on C6 axial; C15 on C6 equatorial; C12 on C11 equatorial; N5 on C6 axial; C7 on C6 equatorial; C10 on C11 equatorial  0.000
2          C3-C4-N5-C6 -166°; C4-N5-C6-C7 -69°; N5 on C6 axial; C15 on C6 equatorial; C12 on C11 equatorial; N5 on C6 axial; C7 on C6 equatorial; C10 on C11 equatorial  0.023
3          C3-C4-N5-C6 87°; C4-N5-C6-C7 -157°; N5 on C6 axial; C15 on C6 equatorial; C12 on C11 equatorial; N5 on C6 axial; C7 on C6 equatorial; C10 on C11 equatorial   0.223
4          C3-C4-N5-C6 120°; C4-N5-C6-C7 -56°                                                                                                                            0.292